# Conformers, computed (isolated molecules, atoms numbered as in the SMILES, hydrogens last, machine-learned potential, ±0.004 eV)

## C=CCc1cc(COC)no1

conformer: shape, ΔE (eV)
- 1: C1-C2-C3-C4 -117°; C2-C3-C4-C5 17°; C5-C6-C7-O8 52°; C6-C7-O8-C9 69°, 0.000
- 2: C1-C2-C3-C4 -121°; C2-C3-C4-C5 108°; C5-C6-C7-O8 53°; C6-C7-O8-C9 69°, 0.016
- 3: C1-C2-C3-C4 -2°; C2-C3-C4-C5 99°; C5-C6-C7-O8 -57°; C6-C7-O8-C9 -69°, 0.016
- 4: C1-C2-C3-C4 2°; C2-C3-C4-C5 -97°; C5-C6-C7-O8 -51°; C6-C7-O8-C9 -70°, 0.018
- 5: C1-C2-C3-C4 121°; C2-C3-C4-C5 -74°; C5-C6-C7-O8 54°; C6-C7-O8-C9 69°, 0.031

## C=CCc1cc(Cl)no1

- 1: C1-C2-C3-C4 120°; C2-C3-C4-C5 -17°, 0.000
- 2: C1-C2-C3-C4 -3°; C2-C3-C4-C5 98°, 0.020
- 3: C1-C2-C3-C4 -117°; C2-C3-C4-C5 -109°, 0.027

## C=CCc1ccon1

- 1: C1-C2-C3-C4 119°; C2-C3-C4-C5 -57°, 0.000
- 2: C1-C2-C3-C4 -8°; C2-C3-C4-C5 -69°, 0.018
- 3: C1-C2-C3-C4 -122°; C2-C3-C4-C5 -62°, 0.036

## C=Cc1cc(-c2ccc(Cl)cc2)on1

- 1: C1-C2-C3-C4 -1°; C4-C5-C6-C7 -179°, 0.000
- 2: C1-C2-C3-C4 180°; C4-C5-C6-C7 180°, 0.067

## C=Cc1cc(-c2ccc([N+](=O)[O-])cc2)on1

- 1: C1-C2-C3-C4 -1°; C4-C5-C6-C7 0°; C8-C9-N10-O11 -180°, 0.000
- 2: C1-C2-C3-C4 -180°; C4-C5-C6-C7 -179°; C8-C9-N10-O11 0°, 0.065

## C=Cc1cc(-c2cccs2)on1

- 1: C1-C2-C3-C4 -1°; C4-C5-C6-C7 -180°, 0.000
- 2: C1-C2-C3-C4 0°; C4-C5-C6-C7 0°, 0.018
- 3: C1-C2-C3-C4 180°; C4-C5-C6-C7 -179°, 0.069